## Heats of reaction (computed, gas phase, 298.15 K, from a machine-learned potential, ±4 kJ/mol)

reaction	ΔH (kJ/mol)
CC(=O)NC(=S)Cc1ccc(C#N)cc1 + chlorine, ClCl = CC(=O)NC(=S)Cc1ccc(C#N)c(Cl)c1 + hydrogen chloride, Cl	-114.5
CC(=O)NC(=S)Cc1ccc(C#N)cc1 + nitric acid, O[N+](=O)[O-] = CC(=O)NC(=S)Cc1ccc(C#N)c([N+](=O)[O-])c1 + water, O	-99.2
FC(F)(F)c1cccc2cc[nH]c12 + chlorine, ClCl = FC(F)(F)c1ccc(Cl)c2cc[nH]c12 + hydrogen chloride, Cl	-124.4
FC(F)(F)c1cccc2cc[nH]c12 + methane, C = Cc1cccc2cc[nH]c12 + fluoroform, FC(F)F	22.8
CP(C)CSC(=O)CCCO = CP(C)CSC(=O)CCC=O + hydrogen, [H][H]	72.8
CP(C)CSC(=O)CCCO + chlorine, ClCl = CP(CCl)CSC(=O)CCCO + hydrogen chloride, Cl	-107.3
O=C(C1CC2CSCNC2C1)C1(S)CCCC1 + chlorine, ClCl = O=C(C1CC2CSCNC2C1Cl)C1(S)CCCC1 + hydrogen chloride, Cl	-114.0
O=C(C1CC2CSCNC2C1)C1(S)CCCC1 + methane, C = CC1CC2CSCNC2C1 + O=CC1(S)CCCC1	39.7